# Geometry, calculated (gas phase, Å, at the energy minimum)

27
C9H13N3S2
H -1.1883 -3.0255 0.5577
H 1.5788 0.1649 0.4354
N 0.0925 -0.1470 -2.0723
H 0.1361 -3.5712 2.5675
C -0.3588 -0.7611 -1.0430
C -0.5375 -0.2308 0.3533
H 1.4432 4.0188 -0.9973
C -0.0886 -2.5334 2.3253
H -1.8602 -0.4236 2.0181
H 0.7197 1.3067 -4.1019
H -0.8126 0.8214 0.2664
C 0.5227 1.1688 -2.0235
C -1.3303 -2.4229 1.4569
H 0.4732 1.8981 1.9777
H -2.1808 -2.8478 1.9945
C 0.8153 -0.2520 1.0870
H -0.6558 -1.7907 -1.2242
H 1.5130 3.7237 -3.7324
N 0.7438 1.9962 -1.0146
C -1.6493 -0.9739 1.0991
S 1.3830 -1.9190 1.4733
S 0.7959 0.7571 2.6047
C 1.1811 3.1624 -1.5928
C 1.2264 3.0403 -2.9554
N 0.8100 1.7630 -3.2126
H -2.5564 -0.9355 0.4926
H -0.2159 -1.9869 3.2605

Structure: S[C@H]1SCCC[C@@H]1/C=N\c1ncc[nH]1

30
C10H15N3S2
N -2.0243 2.4199 2.8485
H 2.1071 -1.5480 -1.1036
H 1.7062 0.7297 2.0963
C -0.4766 -1.4780 -2.8716
N -2.3932 0.1990 3.1015
C -1.1527 0.3920 2.6888
H -3.8764 1.6952 3.5001
H 1.0132 -2.5372 -0.1428
H -0.9379 0.5750 -2.2389
H -0.4369 -1.4174 -3.9576
C 0.5383 -2.4852 -2.2956
C 0.1975 -0.5970 -0.7671
C 0.8310 0.4187 0.1416
H 1.3586 -2.6472 -2.9930
H 1.1151 3.9626 0.2536
S 1.7791 2.9216 0.7658
H 2.0388 -0.8379 1.3875
H 0.6904 2.0262 -1.2147
C 1.0643 -1.8516 -0.9877
C 1.2738 -0.0670 1.4923
H -1.4914 -1.7687 -2.5974
H 0.7565 0.2823 -2.6549
C -2.8731 1.4690 3.1863
N -0.9120 1.7073 2.5398
C 1.0003 1.6925 -0.2360
C -0.1313 -0.1559 -2.1898
H 0.0769 -3.4541 -2.1165
S -0.0199 -0.9092 2.4505
H -0.0843 2.1823 2.2083
H -0.7367 -0.9189 -0.2937

Structure: S/C=C(\CSc1ncn[nH]1)C1CCCC1

14
C4H5ClN2S2
S 1.9362 -1.3161 0.7101
H 0.0115 -0.9635 -1.5309
H -1.5346 -1.1570 -0.6967
S -0.1434 3.0928 -0.0126
H 1.7934 -0.0981 1.2454
N -1.1717 2.3213 1.0729
N -1.2550 1.0600 0.8301
Cl 1.2334 1.5333 -2.1673
C -0.5098 0.6263 -0.2312
C -0.5018 -0.8229 -0.5811
C 0.1905 1.6441 -0.8284
H -0.3398 -1.5376 1.4547
C 0.1693 -1.6643 0.5022
H 0.1217 -2.7181 0.2330

Structure: SCCc1nnsc1Cl